**Computed tautomers (isolated molecules, 298.15 K, ±3 kJ/mol)**

{"tautomer_a": "CSC(N=C(O)c1ccccc1)SC", "tautomer_b": "CSC(NC(=O)c1ccccc1)SC", "delta_h_a_to_b_kj_per_mol": -45.2, "delta_g_a_to_b_kj_per_mol": -48.0, "b_at_equilibrium": ">99"}
{"tautomer_a": "CSC(O)N=C(O)c1ccccc1", "tautomer_b": "CSC(O)NC(=O)c1ccccc1", "delta_h_a_to_b_kj_per_mol": -44.4, "delta_g_a_to_b_kj_per_mol": -44.8, "b_at_equilibrium": ">99"}
{"tautomer_a": "CSC(S)N=C(O)c1ccccc1", "tautomer_b": "CSC(S)NC(=O)c1ccccc1", "delta_h_a_to_b_kj_per_mol": -44.3, "delta_g_a_to_b_kj_per_mol": -46.9, "b_at_equilibrium": ">99"}
{"tautomer_a": "N#CC(CN)N=C(O)c1ccccc1", "tautomer_b": "N#CC(CN)NC(=O)c1ccccc1", "delta_h_a_to_b_kj_per_mol": -42.9, "delta_g_a_to_b_kj_per_mol": -46.8, "b_at_equilibrium": ">99"}
{"tautomer_a": "N#CC(NC(=O)c1ccccc1)=C(N)O", "tautomer_b": "N#CC(NC(=O)c1ccccc1)C(N)=O", "delta_h_a_to_b_kj_per_mol": -37.7, "delta_g_a_to_b_kj_per_mol": -41.1, "b_at_equilibrium": ">99"}
{"tautomer_a": "N#CC(N=C(O)c1ccccc1)=C(N)O", "tautomer_b": "N#CC(NC(=O)c1ccccc1)C(N)=O", "delta_h_a_to_b_kj_per_mol": -73.3, "delta_g_a_to_b_kj_per_mol": -75.2, "b_at_equilibrium": ">99"}
{"tautomer_a": "N#CC(N=C(O)c1ccccc1)C(=N)O", "tautomer_b": "N#CC(NC(=O)c1ccccc1)C(N)=O", "delta_h_a_to_b_kj_per_mol": -98.4, "delta_g_a_to_b_kj_per_mol": -102.9, "b_at_equilibrium": ">99"}
{"tautomer_a": "N#CC(NC(=O)c1ccccc1)C(=N)O", "tautomer_b": "N#CC(NC(=O)c1ccccc1)C(N)=O", "delta_h_a_to_b_kj_per_mol": -55.2, "delta_g_a_to_b_kj_per_mol": -58.6, "b_at_equilibrium": ">99"}
{"tautomer_a": "N#CC(N=C(O)c1ccccc1)C1CC1", "tautomer_b": "N#CC(NC(=O)c1ccccc1)C1CC1", "delta_h_a_to_b_kj_per_mol": -53.5, "delta_g_a_to_b_kj_per_mol": -55.0, "b_at_equilibrium": ">99"}